## Conformers (calculated, gas phase, atoms numbered as in the SMILES, hydrogens last, from a machine-learned potential, ±0.4 kJ/mol)

### NCc1ccc(C(F)(F)F)[nH]1

conformer	shape	ΔE (kJ/mol)
1	H12-N1-C2-C3 73°; N1-C2-C3-C4 -149°; C5-C6-C7-F8 -121°	0.0
2	H12-N1-C2-C3 -56°; N1-C2-C3-C4 98°; C5-C6-C7-F8 10°	10.4
3	H12-N1-C2-C3 -65°; N1-C2-C3-C4 -23°; C5-C6-C7-F8 23°	12.1

### NCc1ccc(N)[nH]1

conformer	shape	ΔE (kJ/mol)
1	H9-N1-C2-C3 67°; N1-C2-C3-C4 -139°; C5-C6-N7-H15 20°	0.0
2	H9-N1-C2-C3 -63°; N1-C2-C3-C4 -105°; C5-C6-N7-H15 40°	7.7
3	H9-N1-C2-C3 179°; N1-C2-C3-C4 -23°; C5-C6-N7-H15 60°	11.4